## Bonds broken and formed, calculated (isolated molecules, 298.15 K, bond dissociation enthalpies in kJ/mol, machine-learned potential, ±2 kJ/mol)

CN(C)c1nc(C(C)(C)C)co1 + CCl -> C + CN(C)c1nc(C(C)(C)C)c(Cl)o1: ΔH -1.9 kJ/mol
  broken: H-C in CN(C)c1nc(C(C)(C)C)co1 507.6, C-Cl in CCl 349.7
  formed: H-C in C 438.0, C-Cl in CN(C)c1nc(C(C)(C)C)c(Cl)o1 421.2